# Bonds broken and formed (calculated, gas phase, 298.15 K, bond dissociation enthalpies in kJ/mol, ±2 kJ/mol)

NCCC(N)CCO + CCl -> CC(CCN)CCO + NCl
Broken: C-N in NCCC(N)CCO 343.3, C-Cl in CCl 349.7
Formed: C-C in CC(CCN)CCO 355.3, N-Cl in NCl 256.4
ΔH = 693.0 - 611.7 = 81.3 kJ/mol